Conformers, computed (gas phase, atoms numbered as in the SMILES, hydrogens last, machine-learned potential, ±0.004 eV):

**C=CO[C@@H](/C=C/CC(C)=O)Oc1ccccc1**

conformer: shape | energy above the lowest (eV)
- 1: C1-C2-O3-C4 9°; C2-O3-C4-C5 165°; O3-C4-C5-C6 149°; C5-C6-C7-C8 106°; C6-C7-C8-C9 49° | 0.000
- 2: C1-C2-O3-C4 5°; C2-O3-C4-C5 167°; O3-C4-C5-C6 -117°; C5-C6-C7-C8 124°; C6-C7-C8-C9 -171° | 0.009
- 3: C1-C2-O3-C4 177°; C2-O3-C4-C5 172°; O3-C4-C5-C6 160°; C5-C6-C7-C8 119°; C6-C7-C8-C9 -50° | 0.026
- 4: C1-C2-O3-C4 177°; C2-O3-C4-C5 -61°; O3-C4-C5-C6 135°; C5-C6-C7-C8 113°; C6-C7-C8-C9 47° | 0.033
- 5: C1-C2-O3-C4 176°; C2-O3-C4-C5 173°; O3-C4-C5-C6 -117°; C5-C6-C7-C8 122°; C6-C7-C8-C9 -176° | 0.052

**C=CO[C@@H](/C=C/CC(C)=O)P(C)C**

- 1: C1-C2-O3-C4 -175°; C2-O3-C4-C5 76°; O3-C4-C5-C6 11°; C5-C6-C7-C8 -111°; C6-C7-C8-C9 83° | 0.000
- 2: C1-C2-O3-C4 -168°; C2-O3-C4-C5 75°; O3-C4-C5-C6 11°; C5-C6-C7-C8 110°; C6-C7-C8-C9 51° | 0.001
- 3: C1-C2-O3-C4 -2°; C2-O3-C4-C5 78°; O3-C4-C5-C6 -136°; C5-C6-C7-C8 133°; C6-C7-C8-C9 -165° | 0.026
- 4: C1-C2-O3-C4 -3°; C2-O3-C4-C5 78°; O3-C4-C5-C6 19°; C5-C6-C7-C8 119°; C6-C7-C8-C9 -60° | 0.034
- 5: C1-C2-O3-C4 -5°; C2-O3-C4-C5 79°; O3-C4-C5-C6 16°; C5-C6-C7-C8 -114°; C6-C7-C8-C9 86° | 0.048

**C=CO[C@@H](/C=C\CC(C)=O)P(C)C**

- 1: C1-C2-O3-C4 -6°; C2-O3-C4-C5 75°; O3-C4-C5-C6 24°; C5-C6-C7-C8 138°; C6-C7-C8-C9 -168° | 0.000
- 2: C1-C2-O3-C4 -3°; C2-O3-C4-C5 73°; O3-C4-C5-C6 50°; C5-C6-C7-C8 122°; C6-C7-C8-C9 -163° | 0.013
- 3: C1-C2-O3-C4 -8°; C2-O3-C4-C5 80°; O3-C4-C5-C6 29°; C5-C6-C7-C8 -129°; C6-C7-C8-C9 98° | 0.025
- 4: C1-C2-O3-C4 -168°; C2-O3-C4-C5 78°; O3-C4-C5-C6 -144°; C5-C6-C7-C8 83°; C6-C7-C8-C9 79° | 0.037
- 5: C1-C2-O3-C4 176°; C2-O3-C4-C5 70°; O3-C4-C5-C6 -136°; C5-C6-C7-C8 -114°; C6-C7-C8-C9 91° | 0.049

**C=CO[C@@H](/C=C/CC(C)=O)[S@@](C)=O**

- 1: C1-C2-O3-C4 -2°; C2-O3-C4-C5 77°; O3-C4-C5-C6 -154°; C5-C6-C7-C8 114°; C6-C7-C8-C9 -56° | 0.000
- 2: C1-C2-O3-C4 2°; C2-O3-C4-C5 164°; O3-C4-C5-C6 -140°; C5-C6-C7-C8 101°; C6-C7-C8-C9 -86° | 0.032
- 3: C1-C2-O3-C4 -1°; C2-O3-C4-C5 79°; O3-C4-C5-C6 -139°; C5-C6-C7-C8 116°; C6-C7-C8-C9 -174° | 0.041
- 4: C1-C2-O3-C4 -177°; C2-O3-C4-C5 161°; O3-C4-C5-C6 2°; C5-C6-C7-C8 126°; C6-C7-C8-C9 -172° | 0.058
- 5: C1-C2-O3-C4 169°; C2-O3-C4-C5 81°; O3-C4-C5-C6 1°; C5-C6-C7-C8 118°; C6-C7-C8-C9 176° | 0.083

**C=CO[C@@H](/C=C/CC(C)=O)[S@](C)=O**

- 1: C1-C2-O3-C4 7°; C2-O3-C4-C5 157°; O3-C4-C5-C6 5°; C5-C6-C7-C8 -110°; C6-C7-C8-C9 -173° | 0.000
- 2: C1-C2-O3-C4 -9°; C2-O3-C4-C5 86°; O3-C4-C5-C6 1°; C5-C6-C7-C8 108°; C6-C7-C8-C9 46° | 0.044
- 3: C1-C2-O3-C4 -172°; C2-O3-C4-C5 159°; O3-C4-C5-C6 -139°; C5-C6-C7-C8 112°; C6-C7-C8-C9 178° | 0.048
- 4: C1-C2-O3-C4 169°; C2-O3-C4-C5 161°; O3-C4-C5-C6 -5°; C5-C6-C7-C8 124°; C6-C7-C8-C9 -170° | 0.057
- 5: C1-C2-O3-C4 169°; C2-O3-C4-C5 82°; O3-C4-C5-C6 -1°; C5-C6-C7-C8 118°; C6-C7-C8-C9 -177° | 0.072

**C=CO[C@@H](/C=C\CC(C)=O)[S@@](C)=O**

- 1: C1-C2-O3-C4 -2°; C2-O3-C4-C5 77°; O3-C4-C5-C6 -160°; C5-C6-C7-C8 -122°; C6-C7-C8-C9 147° | 0.000
- 2: C1-C2-O3-C4 -3°; C2-O3-C4-C5 81°; O3-C4-C5-C6 -145°; C5-C6-C7-C8 -66°; C6-C7-C8-C9 -70° | 0.023
- 3: C1-C2-O3-C4 2°; C2-O3-C4-C5 80°; O3-C4-C5-C6 -159°; C5-C6-C7-C8 90°; C6-C7-C8-C9 89° | 0.038
- 4: C1-C2-O3-C4 -175°; C2-O3-C4-C5 73°; O3-C4-C5-C6 -150°; C5-C6-C7-C8 73°; C6-C7-C8-C9 162° | 0.047